Enthalpies of homolysis, calculated (isolated molecules, 298.15 K, some bonds left out, ±0.6 kcal/mol)

**NCCC(=O)C=C(O)c1ccco1**

| bond | radicals formed | enthalpy of homolysis (kcal/mol) |
| --- | --- | --- |
| C-C | [CH2]N + [CH2]C(=O)C=C(O)c1ccco1 | 77.5 |
| C-N | amino radical, [NH2] + [CH2]CC(=O)C=C(O)c1ccco1 | 86.7 |
| C-C | [CH2]CN + O=[C]C=C(O)c1ccco1 | 90.2 |
| C-H | N[CH]CC(=O)C=C(O)c1ccco1 + hydrogen atom, [H] | 91.3 |
| C-H | NC[CH]C(=O)C=C(O)c1ccco1 + hydrogen atom, [H] | 92.3 |
| O-H | NCCC(=O)C=C([O])c1ccco1 + hydrogen atom, [H] | 97.3 |
| N-H | [NH]CCC(=O)C=C(O)c1ccco1 + hydrogen atom, [H] | 101.3 |
| C-C | NCC[C]=O + [CH]=C(O)c1ccco1 | 111.2 |
| C-H | NCCC(=O)[C]=C(O)c1ccco1 + hydrogen atom, [H] | 117.4 |
| C-H | NCCC(=O)C=C(O)c1cc[c]o1 + hydrogen atom, [H] | 120.0 |
| C-H | NCCC(=O)C=C(O)c1c[c]co1 + hydrogen atom, [H] | 120.2 |
| C-O | NCCC(=O)C=[C]c1ccco1 + hydroxyl radical, [OH] | 120.9 |
| C-H | NCCC(=O)C=C(O)c1[c]cco1 + hydrogen atom, [H] | 121.2 |

**CC(=O)COC(=O)C=CBr**

| bond | radicals formed | enthalpy of homolysis (kcal/mol) |
| --- | --- | --- |
| C-Br | [CH]=CC(=O)OCC(C)=O + bromine atom, [Br] | 81.0 |
| C-C | acetyl radical, C[C]=O + [CH2]OC(=O)C=CBr | 81.2 |
| C-O | [CH2]C(C)=O + [O]C(=O)C=CBr | 83.1 |
| C-C | methyl radical, [CH3] + O=[C]COC(=O)C=CBr | 85.6 |
| C-H | CC(=O)[CH]OC(=O)C=CBr + hydrogen atom, [H] | 90.7 |
| C-H | [CH2]C(=O)COC(=O)C=CBr + hydrogen atom, [H] | 96.7 |
| C-O | CC(=O)C[O] + O=[C]C=CBr | 98.9 |
| C-C | CC(=O)CO[C]=O + [CH]=CBr | 105.1 |
| C-H | CC(=O)COC(=O)C=[C]Br + hydrogen atom, [H] | 109.5 |
| C-H | CC(=O)COC(=O)[C]=CBr + hydrogen atom, [H] | 113.3 |

**C=Cc1oc(C(F)(F)F)cc1C(C)(C)C**

| bond | radicals formed | enthalpy of homolysis (kcal/mol) |
| --- | --- | --- |
| C-C | C=Cc1oc(C(F)(F)F)cc1[C](C)C + methyl radical, [CH3] | 74.5 |
| C-H | [CH2]C(C)(C)c1cc(C(F)(F)F)oc1C=C + hydrogen atom, [H] | 101.5 |
| C-H | C=[C]c1oc(C(F)(F)F)cc1C(C)(C)C + hydrogen atom, [H] | 102.5 |
| C-C | C=Cc1[c]cc(C(F)(F)F)o1 + tert-butyl radical, C[C](C)C | 106.2 |
| C-H | [CH]=Cc1oc(C(F)(F)F)cc1C(C)(C)C + hydrogen atom, [H] | 112.9 |
| C-C | C=Cc1o[c]cc1C(C)(C)C + F[C](F)F | 115.6 |
| C-F | C=Cc1oc([C](F)F)cc1C(C)(C)C + fluorine atom, [F] | 115.7 |
| C-H | C=Cc1oc(C(F)(F)F)[c]c1C(C)(C)C + hydrogen atom, [H] | 120.2 |
| C-C | vinyl radical, [CH]=C + CC(C)(C)c1[c]oc(C(F)(F)F)c1 | 124.6 |

**O=C(CO)c1cccc(C2CC2)c1**

| bond | radicals formed | enthalpy of homolysis (kcal/mol) |
| --- | --- | --- |
| C-H | O=C([CH]O)c1cccc(C2CC2)c1 + hydrogen atom, [H] | 80.6 |
| C-C | O=[C]c1cccc(C2CC2)c1 + [CH2]O | 83.0 |
| C-O | [CH2]C(=O)c1cccc(C2CC2)c1 + hydroxyl radical, [OH] | 90.6 |
| C-H | O=C(CO)c1cccc([C]2CC2)c1 + hydrogen atom, [H] | 98.1 |
| C-C | O=[C]CO + [c]1cccc(C2CC2)c1 | 101.3 |
| C-H | O=C(CO)c1cccc(C2[CH]C2)c1 + hydrogen atom, [H] | 108.6 |
| O-H | [O]CC(=O)c1cccc(C2CC2)c1 + hydrogen atom, [H] | 109.3 |
| C-H | O=C(CO)c1[c]c(C2CC2)ccc1 + hydrogen atom, [H] | 111.7 |
| C-H | O=C(CO)c1cc[c]c(C2CC2)c1 + hydrogen atom, [H] | 112.4 |
| C-H | O=C(CO)c1[c]ccc(C2CC2)c1 + hydrogen atom, [H] | 112.5 |
| C-H | O=C(CO)c1c[c]cc(C2CC2)c1 + hydrogen atom, [H] | 113.0 |
| C-C | O=C(CO)c1c[c]ccc1 + [CH]1CC1 | 113.4 |

**CC(=O)OC1CC(N(C)C)OC1=O**

| bond | radicals formed | enthalpy of homolysis (kcal/mol) |
| --- | --- | --- |
| C-O | CC([O])=O + CN(C)C1C[CH]C(=O)O1 | 80.5 |
| C-N | C[N]C1CC(OC(C)=O)C(=O)O1 + methyl radical, [CH3] | 81.9 |
| C-N | CC(=O)OC1C[CH]OC1=O + C[N]C | 84.0 |
| C-H | CC(=O)O[C]1CC(N(C)C)OC1=O + hydrogen atom, [H] | 92.3 |
| C-H | CC(=O)OC1C[C](N(C)C)OC1=O + hydrogen atom, [H] | 94.5 |
| C-H | [CH2]N(C)C1CC(OC(C)=O)C(=O)O1 + hydrogen atom, [H] | 95.1 |
| C-C | methyl radical, [CH3] + CN(C)C1CC(O[C]=O)C(=O)O1 | 96.2 |
| C-H | CC(=O)OC1[CH]C(N(C)C)OC1=O + hydrogen atom, [H] | 98.7 |
| C-H | [CH2]C(=O)OC1CC(N(C)C)OC1=O + hydrogen atom, [H] | 98.9 |
| C-O | acetyl radical, C[C]=O + CN(C)C1CC([O])C(=O)O1 | 100.5 |